## Calculated geometry (gas phase, Å, at the energy minimum)

22
C8H10N2O2
C 3.967 -1.771 0.850
C 1.522 -0.763 0.454
N 3.001 -2.228 1.645
O -1.621 2.255 -1.420
H -0.535 -0.409 1.072
C -1.658 0.905 -1.012
H 0.993 -2.075 2.077
N 3.848 -0.850 -0.109
C -0.271 0.365 -0.842
H -4.204 0.354 -0.703
C 0.164 -0.251 0.260
C -3.747 1.021 0.032
H 0.374 0.517 -1.699
H -2.174 0.394 -1.832
C 1.789 -1.713 1.438
O -2.366 0.733 0.176
H 2.532 0.413 -1.052
C 2.628 -0.353 -0.292
H -1.091 2.732 -0.774
H 4.955 -2.184 1.002
H -3.903 2.054 -0.276
H -4.204 0.855 1.002
SMILES: CO[C@@H](O)/C=C/c1cncnc1